Conformers (calculated, gas phase, atoms numbered as in the SMILES, hydrogens last, ±0.4 kJ/mol)

**O[C@@H](C1CCCCC1)[C@@H]1CNC[C@@H]2CCCc3ccccc3[C@H]21**

conformer: shape, energy above the lowest (kJ/mol)
- 1: H24-O1-C2-C3 64°; O1-C2-C3-C4 -169°; O1-C2-C9-C10 70°, 0.0
- 2: H24-O1-C2-C3 163°; O1-C2-C3-C4 -62°; O1-C2-C9-C10 -37°; C2 on C3 equatorial; C2 on C9 equatorial; C14 on C13 equatorial; C22 on C23 equatorial, 6.3
- 3: H24-O1-C2-C3 157°; O1-C2-C3-C4 -87°; O1-C2-C9-C10 66°, 9.6
- 4: H24-O1-C2-C3 57°; O1-C2-C3-C4 74°; O1-C2-C9-C10 -48°; C2 on C3 equatorial; C2 on C9 equatorial; C14 on C13 equatorial; C22 on C23 equatorial, 9.8
- 5: H24-O1-C2-C3 -43°; O1-C2-C3-C4 57°; O1-C2-C9-C10 70°, 17.1

**O[C@@H](C1CCCCC1)[C@@H]1CNC[C@H]2CCCc3ccccc3[C@@H]21**

- 1: H24-O1-C2-C3 -176°; O1-C2-C3-C4 -61°; O1-C2-C9-C10 -169°, 0.0
- 2: H24-O1-C2-C3 -43°; O1-C2-C3-C4 179°; O1-C2-C9-C10 75°, 7.6
- 3: H24-O1-C2-C3 -176°; O1-C2-C3-C4 -59°; O1-C2-C9-C10 -170°, 23.7
- 4: H24-O1-C2-C3 167°; O1-C2-C3-C4 -66°; O1-C2-C9-C10 -47°, 24.1

**O[C@@H](C1CCCCC1)[C@H]1CNC[C@@H]2CCCc3ccccc3[C@@H]21**

- 1: H24-O1-C2-C3 55°; O1-C2-C3-C4 52°; O1-C2-C9-C10 56°, 0.0
- 2: H24-O1-C2-C3 -58°; O1-C2-C3-C4 -57°; O1-C2-C9-C10 -60°, 1.1
- 3: H24-O1-C2-C3 50°; O1-C2-C3-C4 68°; O1-C2-C9-C10 42°, 9.0
- 4: H24-O1-C2-C3 -56°; O1-C2-C3-C4 -158°; O1-C2-C9-C10 46°, 13.7

**O=C(O)[C@@H](CO)NO**

- 1: O1-C2-O3-H9 -1°; O1-C2-C4-C5 -61°; C2-C4-C5-O6 65°; C4-C5-O6-H13 -52°; C2-C4-N7-O8 49°; hydrogen bond O6-H···O1 2.10 Å, 0.0
- 2: O1-C2-O3-H9 0°; O1-C2-C4-C5 -162°; C2-C4-C5-O6 -177°; C4-C5-O6-H13 -41°; C2-C4-N7-O8 -56°, 3.1
- 3: O1-C2-O3-H9 -1°; O1-C2-C4-C5 -144°; C2-C4-C5-O6 -76°; C4-C5-O6-H13 65°; C2-C4-N7-O8 152°, 5.9
- 4: O1-C2-O3-H9 0°; O1-C2-C4-C5 34°; C2-C4-C5-O6 -68°; C4-C5-O6-H13 59°; C2-C4-N7-O8 81°; hydrogen bond O6-H···O1 2.05 Å, 8.8
- 5: O1-C2-O3-H9 -1°; O1-C2-C4-C5 -142°; C2-C4-C5-O6 -164°; C4-C5-O6-H13 -41°; C2-C4-N7-O8 161°; hydrogen bond O6-H···O8 2.05 Å, 9.3

**N#C[C@@](O)(CBr)c1ccc(N)cc1**

- 1: C2-C3-O4-H14 69°; C2-C3-C5-Br6 -65°; C2-C3-C7-C8 150°; C9-C10-N11-H19 -25°, 0.0
- 2: C2-C3-O4-H14 -74°; C2-C3-C5-Br6 62°; C2-C3-C7-C8 -14°; C9-C10-N11-H19 -157°, 6.0
- 3: C2-C3-O4-H14 -64°; C2-C3-C5-Br6 -57°; C2-C3-C7-C8 160°; C9-C10-N11-H19 -158°, 8.2
- 4: C2-C3-O4-H14 -71°; C2-C3-C5-Br6 179°; C2-C3-C7-C8 -33°; C9-C10-N11-H19 158°, 9.4
- 5: C2-C3-O4-H14 52°; C2-C3-C5-Br6 61°; C2-C3-C7-C8 -23°; C9-C10-N11-H19 -157°, 12.5

**COc1ccccc1CN**

- 1: C1-O2-C3-C4 -2°; C7-C8-C9-N10 -109°; C8-C9-N10-H20 56°, 0.0
- 2: C1-O2-C3-C4 1°; C7-C8-C9-N10 0°; C8-C9-N10-H20 -60°, 4.6
- 3: C1-O2-C3-C4 1°; C7-C8-C9-N10 -7°; C8-C9-N10-H20 -70°, 4.7